Calculated conformers (isolated molecules, atoms numbered as in the SMILES, hydrogens last, from a machine-learned potential, ±0.1 kcal/mol)

CCOC(=O)NC(=O)n1ncnn1:

conformer: shape | relative energy (kcal/mol)
- 1: C1-C2-O3-C4 -83°; C2-O3-C4-O5 -2°; O3-C4-N6-C7 179°; C4-N6-C7-O8 -1°; N6-C7-N9-N10 180° | 0.00
- 2: C1-C2-O3-C4 -180°; C2-O3-C4-O5 0°; O3-C4-N6-C7 -180°; C4-N6-C7-O8 0°; N6-C7-N9-N10 -179° | 0.05
- 3: C1-C2-O3-C4 -177°; C2-O3-C4-O5 1°; O3-C4-N6-C7 2°; C4-N6-C7-O8 0°; N6-C7-N9-N10 0° | 0.06
- 4: C1-C2-O3-C4 82°; C2-O3-C4-O5 2°; O3-C4-N6-C7 -179°; C4-N6-C7-O8 0°; N6-C7-N9-N10 0° | 0.34
- 5: C1-C2-O3-C4 180°; C2-O3-C4-O5 0°; O3-C4-N6-C7 -180°; C4-N6-C7-O8 0°; N6-C7-N9-N10 0° | 0.40

COC(=O)[C@@H]1C[C@@H]2[C@@H](Br)N[C@@H]2C1:

- 1: C1-O2-C3-O4 3°; O2-C3-C5-C6 167° | 0.00
- 2: C1-O2-C3-O4 -3°; O2-C3-C5-C6 -17° | 0.89
- 3: C1-O2-C3-O4 0°; O2-C3-C5-C6 -59° | 2.31
- 4: C1-O2-C3-O4 -1°; O2-C3-C5-C6 166° | 3.25

COC(=O)[C@@H]1C[C@@H]2[C@H](Br)N[C@@H]2C1:

- 1: C1-O2-C3-O4 -5°; O2-C3-C5-C6 -34° | 0.00
- 2: C1-O2-C3-O4 3°; O2-C3-C5-C6 153° | 0.73
- 3: C1-O2-C3-O4 -1°; O2-C3-C5-C6 -80° | 2.18
- 4: C1-O2-C3-O4 1°; O2-C3-C5-C6 -169° | 2.50
- 5: C1-O2-C3-O4 0°; O2-C3-C5-C6 54° | 2.68

COC(=O)[C@@H]1C[C@H]2[C@@H](Br)N[C@@H]2C1:

- 1: C1-O2-C3-O4 1°; O2-C3-C5-C6 -165° | 0.00
- 2: C1-O2-C3-O4 -1°; O2-C3-C5-C6 -93° | 0.20
- 3: C1-O2-C3-O4 -1°; O2-C3-C5-C6 45° | 0.89
- 4: C1-O2-C3-O4 -1°; O2-C3-C5-C6 -88° | 6.04

COC(=O)[C@@H]1C[C@H]2[C@H](Br)N[C@@H]2C1:

- 1: C1-O2-C3-O4 1°; O2-C3-C5-C6 -169° | 0.00
- 2: C1-O2-C3-O4 0°; O2-C3-C5-C6 50° | 0.63
- 3: C1-O2-C3-O4 -1°; O2-C3-C5-C6 -89° | 2.98

CCCCCCCC(C)=O:

- 1: C1-C2-C3-C4 179°; C2-C3-C4-C5 176°; C3-C4-C5-C6 64°; C4-C5-C6-C7 177°; C5-C6-C7-C8 72° | 0.00
- 2: C1-C2-C3-C4 180°; C2-C3-C4-C5 -176°; C3-C4-C5-C6 -64°; C4-C5-C6-C7 -175°; C5-C6-C7-C8 72° | 0.06
- 3: C1-C2-C3-C4 -180°; C2-C3-C4-C5 176°; C3-C4-C5-C6 64°; C4-C5-C6-C7 175°; C5-C6-C7-C8 -180° | 0.12
- 4: C1-C2-C3-C4 180°; C2-C3-C4-C5 -179°; C3-C4-C5-C6 -175°; C4-C5-C6-C7 -63°; C5-C6-C7-C8 -68° | 0.13
- 5: C1-C2-C3-C4 180°; C2-C3-C4-C5 179°; C3-C4-C5-C6 179°; C4-C5-C6-C7 179°; C5-C6-C7-C8 179° | 0.41